**Conformers, computed (gas phase, atoms numbered as in the SMILES, hydrogens last, ±0.004 eV)**

O/N=C\c1ccccc1/C(Cl)=N\O

| conformer | shape | relative energy (eV) |
| --- | --- | --- |
| 1 | H14-O1-N2-C3 177°; N2-C3-C4-C5 25°; C8-C9-C10-Cl11 59°; C10-N12-O13-H20 -179° | 0.000 |
| 2 | H14-O1-N2-C3 -179°; N2-C3-C4-C5 -124°; C8-C9-C10-Cl11 55°; C10-N12-O13-H20 -180° | 0.017 |
| 3 | H14-O1-N2-C3 177°; N2-C3-C4-C5 26°; C8-C9-C10-Cl11 -108°; C10-N12-O13-H20 179° | 0.018 |
| 4 | H14-O1-N2-C3 -179°; N2-C3-C4-C5 -129°; C8-C9-C10-Cl11 -123°; C10-N12-O13-H20 178° | 0.063 |

C=C[C@H](OC)O/C=C/Cl

| conformer | shape | relative energy (eV) |
| --- | --- | --- |
| 1 | C1-C2-C3-O4 -7°; C2-C3-O4-C5 171°; C2-C3-O6-C7 63°; C3-O6-C7-C8 179° | 0.000 |
| 2 | C1-C2-C3-O4 -21°; C2-C3-O4-C5 -73°; C2-C3-O6-C7 -168°; C3-O6-C7-C8 -10° | 0.028 |
| 3 | C1-C2-C3-O4 -17°; C2-C3-O4-C5 173°; C2-C3-O6-C7 63°; C3-O6-C7-C8 11° | 0.031 |
| 4 | C1-C2-C3-O4 129°; C2-C3-O4-C5 -59°; C2-C3-O6-C7 -172°; C3-O6-C7-C8 -177° | 0.034 |
| 5 | C1-C2-C3-O4 -129°; C2-C3-O4-C5 172°; C2-C3-O6-C7 64°; C3-O6-C7-C8 -161° | 0.041 |